# Computed bond strengths (isolated molecules, 298.15 K, ±2 kJ/mol)

## CC(=O)NCC(O)CC1CC1

bond,radicals formed,bond dissociation enthalpy (kJ/mol)
C-C,methyl radical ([CH3]) + O=[C]NCC(O)CC1CC1,369.0
C-N,acetyl radical (C[C]=O) + [NH]CC(O)CC1CC1,402.3
C-N,CC([NH])=O + [CH2]C(O)CC1CC1,410.6
C-C,[CH2]NC(C)=O + O[CH]CC1CC1,342.2
C-O,CC(=O)NC[CH]CC1CC1 + hydroxyl radical ([OH]),407.2
C-C,CC(=O)NC[CH]O + [CH2]C1CC1,340.1
C-C,[CH2]C(O)CNC(C)=O + [CH]1CC1,415.0
C-H,[CH2]C(=O)NCC(O)CC1CC1 + hydrogen atom ([H]),411.8
N-H,CC(=O)[N]CC(O)CC1CC1 + hydrogen atom ([H]),448.6
C-H,CC(=O)N[CH]C(O)CC1CC1 + hydrogen atom ([H]),398.0
C-H,CC(=O)NC[C](O)CC1CC1 + hydrogen atom ([H]),388.8
O-H,CC(=O)NCC([O])CC1CC1 + hydrogen atom ([H]),443.2
C-H,CC(=O)NCC(O)[CH]C1CC1 + hydrogen atom ([H]),408.6
C-H,CC(=O)NCC(O)C[C]1CC1 + hydrogen atom ([H]),439.4
C-H,CC(=O)NCC(O)CC1[CH]C1 + hydrogen atom ([H]),455.1

## CC(=O)NCC(O)CF

bond,radicals formed,bond dissociation enthalpy (kJ/mol)
C-C,methyl radical ([CH3]) + O=[C]NCC(O)CF,376.1
C-N,acetyl radical (C[C]=O) + [NH]CC(O)CF,409.1
C-N,CC([NH])=O + [CH2]C(O)CF,413.4
C-C,[CH2]NC(C)=O + O[CH]CF,347.6
C-O,CC(=O)NC[CH]CF + hydroxyl radical ([OH]),416.3
C-C,CC(=O)NC[CH]O + [CH2]F,365.2
C-F,[CH2]C(O)CNC(C)=O + fluorine atom ([F]),478.9
C-H,[CH2]C(=O)NCC(O)CF + hydrogen atom ([H]),413.5
N-H,CC(=O)[N]CC(O)CF + hydrogen atom ([H]),452.6
C-H,CC(=O)N[CH]C(O)CF + hydrogen atom ([H]),396.5
C-H,CC(=O)NC[C](O)CF + hydrogen atom ([H]),384.7
O-H,CC(=O)NCC([O])CF + hydrogen atom ([H]),455.9
C-H,CC(=O)NCC(O)[CH]F + hydrogen atom ([H]),422.7

## CC(=O)NCC(O)CN(C)C

bond,radicals formed,bond dissociation enthalpy (kJ/mol)
C-C,methyl radical ([CH3]) + CN(C)CC(O)CN[C]=O,369.8
C-N,acetyl radical (C[C]=O) + CN(C)CC(O)C[NH],410.3
C-N,CC([NH])=O + [CH2]C(O)CN(C)C,413.3
C-C,[CH2]NC(C)=O + CN(C)C[CH]O,340.6
C-O,CC(=O)NC[CH]CN(C)C + hydroxyl radical ([OH]),410.2
C-C,CC(=O)NC[CH]O + [CH2]N(C)C,327.8
C-N,[CH2]C(O)CNC(C)=O + C[N]C,345.7
C-N,C[N]CC(O)CNC(C)=O + methyl radical ([CH3]),327.5
C-H,[CH2]C(=O)NCC(O)CN(C)C + hydrogen atom ([H]),411.8
N-H,CC(=O)[N]CC(O)CN(C)C + hydrogen atom ([H]),455.3
C-H,CC(=O)N[CH]C(O)CN(C)C + hydrogen atom ([H]),394.0
C-H,CC(=O)NC[C](O)CN(C)C + hydrogen atom ([H]),390.3
O-H,CC(=O)NCC([O])CN(C)C + hydrogen atom ([H]),453.1
C-H,CC(=O)NCC(O)[CH]N(C)C + hydrogen atom ([H]),395.5
C-H,[CH2]N(C)CC(O)CNC(C)=O + hydrogen atom ([H]),392.1

## CC(=O)NCC(O)CS

bond,radicals formed,bond dissociation enthalpy (kJ/mol)
C-C,methyl radical ([CH3]) + O=[C]NCC(O)CS,371.6
C-N,acetyl radical (C[C]=O) + [NH]CC(O)CS,406.8
C-N,CC([NH])=O + [CH2]C(O)CS,409.9
C-C,[CH2]NC(C)=O + O[CH]CS,340.1
C-O,CC(=O)NC[CH]CS + hydroxyl radical ([OH]),401.7
C-C,CC(=O)NC[CH]O + [CH2]S,331.3
C-S,[CH2]C(O)CNC(C)=O + sulfanyl radical ([SH]),320.6
C-H,[CH2]C(=O)NCC(O)CS + hydrogen atom ([H]),411.9
N-H,CC(=O)[N]CC(O)CS + hydrogen atom ([H]),446.9
C-H,CC(=O)N[CH]C(O)CS + hydrogen atom ([H]),391.5
C-H,CC(=O)NC[C](O)CS + hydrogen atom ([H]),375.7
O-H,CC(=O)NCC([O])CS + hydrogen atom ([H]),449.0
C-H,CC(=O)NCC(O)[CH]S + hydrogen atom ([H]),389.2
S-H,CC(=O)NCC(O)C[S] + hydrogen atom ([H]),362.0

## CC(=O)NCC(O)CS(C)(=O)=O

bond,radicals formed,bond dissociation enthalpy (kJ/mol)
C-C,methyl radical ([CH3]) + CS(=O)(=O)CC(O)CN[C]=O,381.6
C-N,acetyl radical (C[C]=O) + CS(=O)(=O)CC(O)C[NH],416.6
C-N,CC([NH])=O + [CH2]C(O)CS(C)(=O)=O,422.9
C-C,[CH2]NC(C)=O + CS(=O)(=O)C[CH]O,343.3
C-O,CC(=O)NC[CH]CS(C)(=O)=O + hydroxyl radical ([OH]),407.6
C-C,CC(=O)NC[CH]O + [CH2]S(C)(=O)=O,381.2
C-S,[CH2]C(O)CNC(C)=O + C[S](=O)=O,320.6
C-S,CC(=O)NCC(O)C[S](=O)=O + methyl radical ([CH3]),301.3
C-H,[CH2]C(=O)NCC(O)CS(C)(=O)=O + hydrogen atom ([H]),412.2
N-H,CC(=O)[N]CC(O)CS(C)(=O)=O + hydrogen atom ([H]),462.6
C-H,CC(=O)N[CH]C(O)CS(C)(=O)=O + hydrogen atom ([H]),402.6
C-H,CC(=O)NC[C](O)CS(C)(=O)=O + hydrogen atom ([H]),371.4
O-H,CC(=O)NCC([O])CS(C)(=O)=O + hydrogen atom ([H]),462.5
C-H,CC(=O)NCC(O)[CH]S(C)(=O)=O + hydrogen atom ([H]),424.7
C-H,[CH2]S(=O)(=O)CC(O)CNC(C)=O + hydrogen atom ([H]),438.1

## CC(=O)NCC(O)C[N+](=O)[O-]

bond,radicals formed,bond dissociation enthalpy (kJ/mol)
C-C,methyl radical ([CH3]) + O=[C]NCC(O)C[N+](=O)[O-],383.9
C-N,acetyl radical (C[C]=O) + [NH]CC(O)C[N+](=O)[O-],415.4
C-N,CC([NH])=O + [CH2]C(O)C[N+](=O)[O-],418.3
C-C,[CH2]NC(C)=O + O=[N+]([O-])C[CH]O,347.1
C-O,CC(=O)NC[CH]C[N+](=O)[O-] + hydroxyl radical ([OH]),413.6
C-C,CC(=O)NC[CH]O + [CH2][N+](=O)[O-],364.7
C-H,[CH2]C(=O)NCC(O)C[N+](=O)[O-] + hydrogen atom ([H]),417.4
N-H,CC(=O)[N]CC(O)C[N+](=O)[O-] + hydrogen atom ([H]),461.3
C-H,CC(=O)N[CH]C(O)C[N+](=O)[O-] + hydrogen atom ([H]),400.2
C-H,CC(=O)NC[C](O)C[N+](=O)[O-] + hydrogen atom ([H]),380.8
O-H,CC(=O)NCC([O])C[N+](=O)[O-] + hydrogen atom ([H]),462.3
C-H,CC(=O)NCC(O)[CH][N+](=O)[O-] + hydrogen atom ([H]),412.5
C-N,[CH2]C(O)CNC(C)=O + O=[N+][O-],270.1